Computed positions (Å), relaxed molecules. Atoms in the order of the SMILES, hydrogens last

atom x y z
C1 -0.203 1.164 -2.781
O2 0.401 0.373 -1.772
C3 -0.365 0.350 -0.580
C4 0.373 -0.536 0.420
N5 -0.245 -0.472 1.717
C6 0.010 0.584 2.524
O7 0.571 1.601 2.183
O8 -0.467 0.372 3.768
C9 0.404 -2.000 -0.009
O10 0.134 -2.899 0.742
O11 0.765 -2.216 -1.273
H12 0.460 1.149 -3.640
H13 -1.177 0.757 -3.061
H14 -0.326 2.191 -2.433
H15 -0.448 1.353 -0.161
H16 -1.368 -0.047 -0.775
H17 1.405 -0.177 0.468
H18 -0.499 -1.357 2.130
H19 -0.257 1.170 4.264
H20 0.833 -1.359 -1.732

Bonds of each atom but hydrogen, with their lengths:
C1: O2 1.417, H12 1.085, H13 1.092, H14 1.091
O2: C1 1.417, C3 1.417
C3: O2 1.417, C4 1.526, H15 1.090, H16 1.096
C4: C3 1.526, N5 1.438, C9 1.526, H17 1.094
N5: C4 1.438, C6 1.353, H18 1.009
C6: N5 1.353, O7 1.210, O8 1.349
O7: C6 1.210
O8: C6 1.349, H19 0.963
C9: C4 1.526, O10 1.202, O11 1.332
O10: C9 1.202
O11: C9 1.332, H20 0.975

Double bonds: C6=O7, C9=O10

SMILES: COC[C@@H](NC(=O)O)C(=O)O

---

atom x y z
C1 -1.943 -2.946 0.591
C2 -1.840 -1.638 0.364
C3 -0.578 -0.856 0.503
C4 -0.610 0.314 1.491
C5 0.550 1.210 1.044
C6 0.477 1.164 -0.486
B7 1.774 1.477 -1.340
O8 2.709 2.313 -0.812
O9 1.956 0.941 -2.570
C10 -0.123 -0.191 -0.796
O11 -0.217 -0.677 -1.903
H12 -2.884 -3.463 0.477
H13 -1.085 -3.532 0.892
H14 -2.716 -1.077 0.056
H15 0.239 -1.533 0.780
H16 -0.532 -0.016 2.525
H17 -1.557 0.850 1.383
H18 1.498 0.790 1.386
H19 0.484 2.221 1.437
H20 -0.285 1.880 -0.828
H21 3.445 2.442 -1.414
H22 1.238 0.326 -2.781

Bonds of each atom but hydrogen, with their lengths:
C1: C2 1.332, H12 1.080, H13 1.082
C2: C1 1.332, C3 1.491, H14 1.085
C3: C2 1.491, C4 1.532, C10 1.529, H15 1.097
C4: C3 1.532, C5 1.532, H16 1.088, H17 1.094
C5: C4 1.532, C6 1.532, H18 1.092, H19 1.087
C6: C5 1.532, B7 1.584, C10 1.514, H20 1.100
B7: C6 1.584, O8 1.361, O9 1.354
O8: B7 1.361, H21 0.960
O9: B7 1.354, H22 0.969
C10: C3 1.529, C6 1.514, O11 1.213
O11: C10 1.213

Double bonds: C1=C2, C10=O11

SMILES: C=C[C@@H]1CC[C@@H](B(O)O)C1=O

---

atom x y z
C1 -0.675 -0.189 -1.328
C2 -0.193 -0.137 0.123
N3 0.262 -1.472 0.520
Si4 1.309 1.023 0.269
C5 -1.279 0.372 0.979
N6 -2.110 0.768 1.682
H7 -1.012 0.789 -1.666
H8 0.137 -0.533 -1.965
H9 -1.509 -0.885 -1.421
H10 -0.485 -2.147 0.396
H11 0.519 -1.492 1.498
H12 1.863 0.893 1.629
H13 2.295 0.597 -0.738
H14 0.879 2.410 0.021

Bonds of each atom but hydrogen, with their lengths:
C1: C2 1.530, H7 1.088, H8 1.088, H9 1.090
C2: C1 1.530, N3 1.465, Si4 1.903, C5 1.474
N3: C2 1.465, H10 1.014, H11 1.011
Si4: C2 1.903, H12 1.474, H13 1.472, H14 1.473
C5: C2 1.474, N6 1.158
N6: C5 1.158

Triple bond: C5#N6

SMILES: C[C@@](N)([SiH3])C#N

---

atom x y z
C1 0.317 -1.255 -3.368
C2 0.502 -1.459 -1.871
C3 -0.037 -0.290 -1.058
C4 0.165 -0.492 0.436
C5 -0.289 0.682 1.286
Br6 -2.246 0.914 1.126
S7 0.216 0.433 2.979
C8 -0.268 2.010 3.693
H9 0.701 -2.100 -3.936
H10 -0.738 -1.136 -3.615
H11 0.839 -0.359 -3.704
H12 1.562 -1.598 -1.647
H13 -0.003 -2.376 -1.558
H14 0.467 0.631 -1.370
H15 -1.098 -0.154 -1.273
H16 -0.355 -1.391 0.772
H17 1.230 -0.638 0.640
H18 0.104 1.625 0.913
H19 0.037 1.985 4.736
H20 0.239 2.832 3.191
H21 -1.346 2.137 3.631

Bonds of each atom but hydrogen, with their lengths:
C1: C2 1.522, H9 1.088, H10 1.090, H11 1.090
C2: C1 1.522, C3 1.523, H12 1.092, H13 1.093
C3: C2 1.523, C4 1.521, H14 1.095, H15 1.091
C4: C3 1.521, C5 1.519, H16 1.092, H17 1.094
C5: C4 1.519, Br6 1.977, S7 1.784, H18 1.088
Br6: C5 1.977
S7: C5 1.784, C8 1.797
C8: S7 1.797, H19 1.087, H20 1.088, H21 1.087

SMILES: CCCC[C@@H](Br)SC